**Conformers (computed, isolated molecules, atoms numbered as in the SMILES, hydrogens last, ±0.4 kJ/mol)**

NC(=O)C/C=C\C(=O)CCl:

| conformer | shape | relative energy (kJ/mol) |
| --- | --- | --- |
| 1 | H11-N1-C2-O3 173°; N1-C2-C4-C5 88°; C2-C4-C5-C6 -100°; C5-C6-C7-O8 22°; C6-C7-C9-Cl10 50°; hydrogen bond N1-H···O8 2.06 Å | 0.00 |
| 2 | H11-N1-C2-O3 -172°; N1-C2-C4-C5 -90°; C2-C4-C5-C6 97°; C5-C6-C7-O8 -20°; C6-C7-C9-Cl10 63°; hydrogen bond N1-H···O8 2.07 Å | 0.80 |
| 3 | H11-N1-C2-O3 -171°; N1-C2-C4-C5 -91°; C2-C4-C5-C6 98°; C5-C6-C7-O8 -21°; C6-C7-C9-Cl10 179°; hydrogen bond N1-H···O8 2.07 Å | 2.79 |
| 4 | H11-N1-C2-O3 0°; N1-C2-C4-C5 -176°; C2-C4-C5-C6 176°; C5-C6-C7-O8 3°; C6-C7-C9-Cl10 54° | 8.17 |

NC(=O)C/C=C/C(=O)C[N+](=O)[O-]:

| conformer | shape | relative energy (kJ/mol) |
| --- | --- | --- |
| 1 | H13-N1-C2-O3 2°; N1-C2-C4-C5 -3°; C2-C4-C5-C6 115°; C5-C6-C7-O8 -171°; C6-C7-C9-N10 77°; hydrogen bond N1-H···O12 2.20 Å | 0.00 |
| 2 | H13-N1-C2-O3 177°; N1-C2-C4-C5 155°; C2-C4-C5-C6 -135°; C5-C6-C7-O8 179°; C6-C7-C9-N10 -179° | 0.10 |
| 3 | H13-N1-C2-O3 177°; N1-C2-C4-C5 143°; C2-C4-C5-C6 -133°; C5-C6-C7-O8 179°; C6-C7-C9-N10 179° | 0.16 |
| 4 | H13-N1-C2-O3 176°; N1-C2-C4-C5 -6°; C2-C4-C5-C6 113°; C5-C6-C7-O8 -174°; C6-C7-C9-N10 81°; hydrogen bond N1-H···O12 2.22 Å | 0.23 |
| 5 | H13-N1-C2-O3 6°; N1-C2-C4-C5 118°; C2-C4-C5-C6 -126°; C5-C6-C7-O8 6°; C6-C7-C9-N10 13° | 2.98 |

NCC(=O)/C=C/CBr:

| conformer | shape | relative energy (kJ/mol) |
| --- | --- | --- |
| 1 | H9-N1-C2-C3 55°; N1-C2-C3-O4 -1°; C2-C3-C5-C6 3°; C5-C6-C7-Br8 117° | 0.00 |
| 2 | H9-N1-C2-C3 -57°; N1-C2-C3-O4 1°; C2-C3-C5-C6 176°; C5-C6-C7-Br8 113° | 0.25 |
| 3 | H9-N1-C2-C3 57°; N1-C2-C3-O4 0°; C2-C3-C5-C6 -180°; C5-C6-C7-Br8 0° | 1.55 |
| 4 | H9-N1-C2-C3 -145°; N1-C2-C3-O4 12°; C2-C3-C5-C6 -3°; C5-C6-C7-Br8 -117° | 3.75 |

NCC(=O)/C=C/CC(N)=O:

| conformer | shape | relative energy (kJ/mol) |
| --- | --- | --- |
| 1 | H11-N1-C2-C3 -61°; N1-C2-C3-O4 -3°; C2-C3-C5-C6 0°; C5-C6-C7-C8 133°; C6-C7-C8-N9 -145° | 0.00 |
| 2 | H11-N1-C2-C3 -57°; N1-C2-C3-O4 1°; C2-C3-C5-C6 175°; C5-C6-C7-C8 -112°; C6-C7-C8-N9 27° | 0.66 |
| 3 | H11-N1-C2-C3 18°; N1-C2-C3-O4 -9°; C2-C3-C5-C6 -1°; C5-C6-C7-C8 -134°; C6-C7-C8-N9 147°; hydrogen bond N1-H···O4 2.15 Å | 3.11 |
| 4 | H11-N1-C2-C3 -52°; N1-C2-C3-O4 2°; C2-C3-C5-C6 -180°; C5-C6-C7-C8 112°; C6-C7-C8-N9 65° | 4.76 |

NCC(=O)/C=C\CC(N)=O:

| conformer | shape | relative energy (kJ/mol) |
| --- | --- | --- |
| 1 | H11-N1-C2-C3 -54°; N1-C2-C3-O4 1°; C2-C3-C5-C6 160°; C5-C6-C7-C8 97°; C6-C7-C8-N9 -89°; hydrogen bond N9-H···O4 2.03 Å | 0.00 |
| 2 | H11-N1-C2-C3 -28°; N1-C2-C3-O4 11°; C2-C3-C5-C6 -158°; C5-C6-C7-C8 -98°; C6-C7-C8-N9 88°; hydrogen bond N9-H···O4 2.04 Å | 2.61 |
| 3 | H11-N1-C2-C3 166°; N1-C2-C3-O4 131°; C2-C3-C5-C6 -157°; C5-C6-C7-C8 -98°; C6-C7-C8-N9 87°; hydrogen bond N9-H···O4 2.03 Å | 8.18 |
| 4 | H11-N1-C2-C3 -55°; N1-C2-C3-O4 1°; C2-C3-C5-C6 -176°; C5-C6-C7-C8 172°; C6-C7-C8-N9 -169° | 9.61 |

NCC(=O)/C=C/CC1CC1:

| conformer | shape | relative energy (kJ/mol) |
| --- | --- | --- |
| 1 | H11-N1-C2-C3 -58°; N1-C2-C3-O4 0°; C2-C3-C5-C6 -179°; C5-C6-C7-C8 4°; C6-C7-C8-C9 -153° | 0.00 |
| 2 | H11-N1-C2-C3 56°; N1-C2-C3-O4 -1°; C2-C3-C5-C6 -1°; C5-C6-C7-C8 120°; C6-C7-C8-C9 82° | 0.39 |
| 3 | H11-N1-C2-C3 57°; N1-C2-C3-O4 0°; C2-C3-C5-C6 180°; C5-C6-C7-C8 120°; C6-C7-C8-C9 82° | 0.89 |
| 4 | H11-N1-C2-C3 -57°; N1-C2-C3-O4 1°; C2-C3-C5-C6 -178°; C5-C6-C7-C8 -118°; C6-C7-C8-C9 155° | 1.95 |
| 5 | H11-N1-C2-C3 -22°; N1-C2-C3-O4 11°; C2-C3-C5-C6 -1°; C5-C6-C7-C8 119°; C6-C7-C8-C9 81°; hydrogen bond N1-H···O4 2.15 Å | 3.85 |